Acidities, computed (gas phase, 298.15 K, from a machine-learned potential, ±2 kJ/mol)

**CC(=O)CC(=O)C=CCF**

ion formed,atom,deprotonation enthalpy (kJ/mol)
CC(=O)[CH-]C(=O)C=CCF,C,1409
[CH2-]C(=O)CC(=O)C=CCF,C,1487

**CC(=O)C(C)CCCN**

ion formed,atom,deprotonation enthalpy (kJ/mol)
[CH2-]C(=O)C(C)CCCN,C,1511
CC(=O)[C-](C)CCCN,C,1546
CC(=O)C(C)CCC[NH-],N,1620

**Oc1cccc(C2CC2)c1O**

ion formed,atom,deprotonation enthalpy (kJ/mol)
[O-]c1c(O)cccc1C1CC1,O,1421
[O-]c1cccc(C2CC2)c1O,O,1427

**Cc1cc(CN)nc(Br)n1**

ion formed,atom,deprotonation enthalpy (kJ/mol)
Cc1cc(C[NH-])nc(Br)n1,N,1585

**CS(=O)(=O)c1cccc(C(=O)OCC2CC2)c1**

ion formed,atom,deprotonation enthalpy (kJ/mol)
[CH2-]S(=O)(=O)c1cccc(C(=O)OCC2CC2)c1,C,1506

**N#CC1CC(c2ccccc2)CCC1=O**

ion formed,atom,deprotonation enthalpy (kJ/mol)
N#C[C-]1CC(c2ccccc2)CCC1=O,C,1412
N#CC1CC(c2ccccc2)C[CH-]C1=O,C,1470